(CaF2)2 clusters (±0.5 kcal/mol), calculated

| isomer | shape | neighbours per atom | relative energy (kcal/mol) |
| --- | --- | --- | --- |
| A | long | 2.3 | 0 |
| B | flat | 2.0 | 3 |
| C | compact | 2.7 | 31 |
| D | long | 1.7 | 264 |
| E | flat | 1.7 | 290 |

Isomer A (Å):
6
Ca2F4
F       1.220      0.704      3.436
Ca      0.105      0.770      1.449
F      -0.524      2.659      2.559
Ca     -0.530      1.462      4.255
F      -1.433      0.089      2.987
F       0.546      0.307     -0.454

Neighbours:
Ca: 1 with 4 F, 1 with 3 F
F: 3 with 2 Ca, 1 with 1 Ca

Isomer B (Å):
Ca (0.06, -1.11, 0.01); F (1.09, -0.14, -1.64); Ca (-0.54, 0.73, -2.78); F (-0.89, 1.81, -4.42); F (-1.57, -0.23, -1.13); F (0.41, -2.22, 1.63)

Neighbours:
Ca: 2 with 3 F
F: 2 with 2 Ca, 2 with 1 Ca

Isomer C (Å):
6
Ca2F4
F      -0.736     -1.650     -0.214
Ca      0.438     -0.325      1.084
F      -1.453      0.622      0.502
Ca     -0.375      0.187     -1.361
F       0.800      1.512     -0.064
F       1.517     -0.760     -0.779

Neighbours:
Ca: 2 with 4 F
F: 4 with 2 Ca

(CsF)3 clusters (±0.5 kcal/mol)

| isomer | shape | neighbours per atom | relative energy (kcal/mol) |
| --- | --- | --- | --- |
| A | flat | 2.3 | 0 |
| B | compact | 2.7 | 1 |
| C | straight | 1.7 | 38 |

Isomer A (Å):
atom,x,y,z
Cs,1.407,-0.722,-3.138
F,0.179,1.196,-2.052
F,0.059,-2.212,-1.410
Cs,-1.453,0.048,-0.236
F,-1.521,-1.874,1.654
Cs,-0.352,-3.859,0.625

Neighbours:
Cs: 2 with 2 F, 1 with 3 F
F: 2 with 2 Cs, 1 with 3 Cs

Isomer B (Å):
6
Cs3F3
Cs     -1.180      2.493      0.067
F       1.193     -2.274     -1.223
F      -0.425      0.986     -1.888
Cs     -1.237     -1.516     -0.790
F      -0.109      0.352      1.035
Cs      2.057      0.122     -0.795

Neighbours:
Cs: 2 with 3 F, 1 with 2 F
F: 2 with 3 Cs, 1 with 2 Cs

Isomer C (Å):
6
Cs3F3
Cs     -0.025      0.005      1.140
F      -0.002     -0.002      3.570
Cs     -0.006      0.025      6.384
F      -0.019      0.013      8.913
Cs     -0.017     -0.007     11.724
F      -0.039      0.014     14.207

Neighbours:
Cs: 2 with 2 F, 1 with 1 F
F: 2 with 2 Cs, 1 with 1 Cs

(LiNa)6 clusters (±0.05 eV)

isomer	shape	relative energy (eV)
A	compact	0.0
B	compact	0.0
C	compact	0.1
D	compact	0.1

Isomer A (Å):
12
Li6Na6
Li      3.171     -0.567      2.549
Na      0.132     -1.913      1.548
Li      2.768     -1.530      0.171
Na      1.794      1.294     -0.037
Li      5.116     -3.080     -0.507
Li      5.887     -2.273      1.948
Li      5.191     -0.131      0.131
Li      3.360     -3.680      1.879
Na      1.858     -4.074     -1.019
Na      3.521     -0.876     -2.616
Na      6.263     -5.400      1.377
Na      8.085     -1.883     -0.342

Isomer B (Å):
12
Li6Na6
Na      3.419      0.181     -4.432
Li      3.517      4.214     -0.387
Na      4.080     -0.396      2.576
Li      5.164      1.809      0.463
Li      3.879      2.068     -2.139
Li      5.892      0.247     -2.224
Li      3.320     -0.287     -0.772
Li      2.519      1.873      1.018
Na      4.223      3.724      2.909
Na      6.305      3.762     -2.203
Na      3.400      4.141     -4.274
Na      1.039      2.232     -2.022

Isomer C (Å):
Li 0.312 -1.720 -1.175
Na 2.090 1.128 -1.175
Na -3.722 2.037 -1.796
Li -1.699 -2.405 0.823
Na -0.831 0.134 -3.784
Li -2.936 -1.202 -1.521
Li 0.277 -0.302 1.248
Li -1.004 0.699 -0.983
Li -2.964 0.216 0.907
Na -5.191 -2.119 0.607
Na -0.872 2.867 0.883
Na 1.599 -3.270 1.384

(LiOH)4 clusters (±0.5 kcal/mol)

isomer  shape      neighbours per atom  relative energy (kcal/mol)
A       round      2.7                  0
B       long       2.3                  18
C       compact    2.3                  19
D       flattened  2.0                  21
E       flattened  2.2                  22

Isomer A (Å):
atom,x,y,z
H,-0.183,2.557,-0.312
O,-0.097,-0.198,2.091
H,-2.818,-0.956,-0.232
Li,-0.599,0.106,-1.093
H,1.485,-1.455,-0.957
O,-1.951,-0.630,-0.015
Li,1.000,0.479,0.723
H,0.049,-0.287,3.027
Li,-0.469,-1.480,0.768
O,-0.248,1.640,-0.066
Li,-1.399,0.757,1.128
O,0.829,-0.952,-0.484

Neighbours:
H: 4 with 1 O
Li: 4 with 3 O
O: 4 with 1 H and 3 Li

Isomer B (Å):
atom,x,y,z
H,2.964,0.212,0.882
O,2.271,-0.241,1.349
Li,0.557,-0.312,1.523
O,0.238,-1.722,2.599
H,3.105,-3.666,1.570
H,-0.324,-1.600,3.362
Li,0.592,-3.557,2.558
Li,2.242,-4.966,3.414
H,-0.159,-5.480,4.080
O,2.556,-3.548,2.344
O,0.530,-5.032,3.603
Li,2.206,-1.711,2.397

Neighbours:
H: 4 with 1 O
Li: 2 with 2 O, 2 with 3 O
O: 2 with 1 H and 2 Li, 2 with 1 H and 3 Li

Isomer C (Å):
atom,x,y,z
H,0.228,2.370,-0.720
O,-1.303,-0.430,1.892
H,-2.431,-0.573,-1.464
Li,-0.032,-0.159,-1.597
H,2.112,-1.496,-1.999
O,-1.684,-0.651,-0.875
Li,1.964,0.665,-0.665
H,-1.072,-0.376,2.813
Li,-1.801,-1.553,0.679
O,0.356,1.454,-0.488
Li,-1.038,0.667,0.480
O,1.688,-0.711,-1.671

Neighbours:
H: 4 with 1 O
Li: 2 with 3 O, 2 with 2 O
O: 2 with 1 H and 2 Li, 2 with 1 H and 3 Li

(P2O5)2 clusters (±0.5 kcal/mol)

| isomer | shape | neighbours per atom | relative energy (kcal/mol) |
| --- | --- | --- | --- |
| A | round | 2.3 | 0 |
| B | flattened | 2.3 | 34 |
| C | long | 2.1 | 63 |
| D | long | 2.1 | 63 |
| E | compact | 2.1 | 86 |

Isomer A (Å):
14
P4O10
P      -1.028      0.291     -0.996
O       1.891      0.597     -0.039
P       0.618     -1.989     -1.143
O       0.173      0.999     -1.777
P       1.703      0.565     -1.625
P       0.925     -0.166      0.981
O       1.620     -1.006     -1.907
O      -0.782     -1.247     -1.352
O       2.655      1.301     -2.395
O       1.232     -0.034      2.370
O      -0.511      0.357      0.515
O       0.936     -1.648      0.385
O       0.671     -3.367     -1.513
O      -2.339      0.802     -1.244

Neighbours:
O: 6 with 2 P, 4 with 1 P
P: 4 with 4 O

Isomer B (Å):
atom,x,y,z
O,-0.166,0.512,2.721
O,-1.596,-1.170,1.447
O,-0.891,0.597,0.275
O,-2.852,-0.791,-0.862
P,-2.287,-0.227,0.325
P,-0.198,-0.351,1.392
O,1.038,-1.020,1.124
P,-3.261,1.574,2.440
O,-4.495,2.249,2.705
O,-2.574,0.624,3.560
O,-1.861,2.388,2.388
P,-1.176,1.442,3.513
O,-3.296,0.704,1.116
O,-0.613,2.003,4.702

Neighbours:
O: 6 with 2 P, 4 with 1 P
P: 4 with 4 O

Isomer C (Å):
O 0.903 -0.696 0.138
O 1.085 0.917 2.026
O 1.137 0.851 -1.910
O -1.077 -0.342 -1.361
O -0.367 1.477 0.084
O 1.297 -1.720 2.464
O -0.838 -0.215 1.851
P -0.440 1.351 1.676
O -1.121 2.406 2.360
P 0.269 0.369 -0.877
P -1.201 -1.563 -2.375
O -2.550 -1.689 -2.867
O 0.043 -2.278 -2.541
P 0.728 -0.637 1.726

Neighbours:
O: 5 with 2 P, 5 with 1 P
P: 3 with 4 O, 1 with 3 O

MgSiO3 clusters (machine-learned potential, ±0.05 eV)

isomer,shape,neighbours per atom,relative energy (eV)
A,flat,2.0,0.0
B,flat,1.6,2.4
C,flat,2.0,2.9
D,round,2.4,3.2
E,compact,2.8,3.5
F,flat,2.4,3.6

Isomer A (Å):
O -0.684 0.842 -0.995
O 1.138 -0.609 -0.079
Mg 1.147 0.822 -1.251
Si -0.479 -0.425 0.011
O -1.502 -1.209 0.805

Neighbours:
Mg: 1 with 2 O
O: 2 with 1 Mg and 1 Si, 1 with 1 Si
Si: 1 with 3 O

Isomer B (Å):
atom,x,y,z
O,-2.497,-1.247,-3.059
O,-1.884,0.565,-1.077
Si,-1.533,-0.656,-1.985
O,-0.171,-1.418,-1.916
Mg,-2.361,1.997,-0.052

Neighbours:
Mg: 1 with 1 O
O: 2 with 1 Si, 1 with 1 Mg and 1 Si
Si: 1 with 3 O

Isomer C (Å):
O -0.757 2.501 -2.453
Si 0.340 -0.434 0.542
Mg -0.289 1.245 -1.170
O -1.106 -0.229 -0.025
O 1.331 0.576 -0.130

Neighbours:
Mg: 1 with 3 O
O: 2 with 1 Mg and 1 Si, 1 with 1 Mg
Si: 1 with 2 O